**Electron affinities of radicals (calculated, gas phase, 298.15 K, machine-learned potential, ±0.6 kcal/mol)**

radical: anion; electron affinity (kcal/mol)
[CH2]C(=O)NN1CCC(C(C)=O)CC1=O: [CH2-]C(=O)NN1CCC(C(C)=O)CC1=O; 46.6
CC(=O)NN1CC[C](C(C)=O)CC1=O: CC(=O)NN1CC[C-](C(C)=O)CC1=O; 49.3
CC(=O)NN1CCC(C(C)=O)[CH]C1=O: CC(=O)NN1CCC(C(C)=O)[CH-]C1=O; 51.0
[CH2]C(=O)C1CCN(NC(C)=O)C(=O)C1: [CH2-]C(=O)C1CCN(NC(C)=O)C(=O)C1; 57.7
CC(=O)[N]N1CCC(C(C)=O)CC1=O: CC(=O)[N-]N1CCC(C(C)=O)CC1=O; 62.2